Deprotonation enthalpies of CC(=S)OCB(O)O, computed (gas phase, 298.15 K, machine-learned potential, ±0.5 kcal/mol):

ion formed        atom  deprotonation enthalpy (kcal/mol)
CC(=S)OCB([O-])O  O     350.9